**Computed reaction enthalpies from bond strengths (isolated molecules, 298.15 K, bond dissociation enthalpies in kcal/mol, from a machine-learned potential, ±0.5 kcal/mol)**

CCCCC(C)N=[N+]=[N-] + bromine (BrBr) → CC(Br)N=[N+]=[N-] + CCCCBr
Broken: C-C in CCCCC(C)N=[N+]=[N-] 81.1, Br-Br in bromine (BrBr) 46.0
Formed: C-Br in CC(Br)N=[N+]=[N-] 62.0, C-Br in CCCCBr 71.3
ΔH = 127.1 - 133.3 = -6.2 kcal/mol

CCCCC(C)OC + hydrogen sulfide (S) → methanethiol (CS) + CCCC(C)OC
Broken: C-C in CCCCC(C)OC 89.3, S-H in hydrogen sulfide (S) 90.9
Formed: C-S in methanethiol (CS) 74.4, C-H in CCCC(C)OC 101.3
ΔH = 180.2 - 175.7 = 4.5 kcal/mol